## Conformers (calculated, isolated molecules, atoms numbered as in the SMILES, hydrogens last, from a machine-learned potential, ±0.4 kJ/mol)

### O/N=C/[C@@H]1CCc2nnoc2[C@@H]1[C@@](O)(F)c1ncc(Cl)[nH]1

| conformer | shape | energy above the lowest (kJ/mol) |
| --- | --- | --- |
| 1 | H22-O1-N2-C3 176°; N2-C3-C4-C5 -100°; C11-C12-C13-O14 -162°; C12-C13-O14-H30 -142°; C12-C13-C16-N17 125°; hydrogen bond O14-H···N17 1.99 Å | 0.0 |
| 2 | H22-O1-N2-C3 176°; N2-C3-C4-C5 18°; C11-C12-C13-O14 58°; C12-C13-O14-H30 -134°; C12-C13-C16-N17 111°; hydrogen bond O14-H···N17 2.07 Å; hydrogen bond N21-H···N2 2.03 Å | 1.7 |
| 3 | H22-O1-N2-C3 -180°; N2-C3-C4-C5 -135°; C11-C12-C13-O14 -166°; C12-C13-O14-H30 61°; C12-C13-C16-N17 40°; hydrogen bond O14-H···N2 2.06 Å | 4.8 |
| 4 | H22-O1-N2-C3 -177°; N2-C3-C4-C5 -137°; C11-C12-C13-O14 -62°; C12-C13-O14-H30 -148°; C12-C13-C16-N17 130°; hydrogen bond O14-H···N17 2.10 Å | 6.1 |
| 5 | H22-O1-N2-C3 179°; N2-C3-C4-C5 98°; C11-C12-C13-O14 100°; C12-C13-O14-H30 -147°; C12-C13-C16-N17 134°; hydrogen bond O14-H···N17 2.02 Å; hydrogen bond N21-H···N2 1.90 Å | 6.6 |

### O/N=C\[C@@H]1CCc2nnoc2[C@@H]1[C@@](O)(F)c1ncc(Cl)[nH]1

| conformer | shape | energy above the lowest (kJ/mol) |
| --- | --- | --- |
| 1 | H22-O1-N2-C3 178°; N2-C3-C4-C5 -155°; C11-C12-C13-O14 -155°; C12-C13-O14-H30 -142°; C12-C13-C16-N17 132°; hydrogen bond O14-H···N17 2.00 Å | 0.0 |
| 2 | H22-O1-N2-C3 -179°; N2-C3-C4-C5 -131°; C11-C12-C13-O14 -170°; C12-C13-O14-H30 57°; C12-C13-C16-N17 41°; hydrogen bond O14-H···O1 1.86 Å | 3.8 |
| 3 | H22-O1-N2-C3 -179°; N2-C3-C4-C5 -109°; C11-C12-C13-O14 -45°; C12-C13-O14-H30 65°; C12-C13-C16-N17 -49° | 6.1 |

### O=C(OCS)c1cc(/N=N/c2cn[nH]c2)ccn1

| conformer | shape | energy above the lowest (kJ/mol) |
| --- | --- | --- |
| 1 | O1-C2-O3-C4 0°; C2-O3-C4-S5 -78°; O3-C4-S5-H21 79°; O1-C2-C6-C7 0°; C7-C8-N9-N10 175° | 0.0 |
| 2 | O1-C2-O3-C4 0°; C2-O3-C4-S5 -77°; O3-C4-S5-H21 80°; O1-C2-C6-C7 3°; C7-C8-N9-N10 0° | 2.1 |
| 3 | O1-C2-O3-C4 1°; C2-O3-C4-S5 77°; O3-C4-S5-H21 -79°; O1-C2-C6-C7 -179°; C7-C8-N9-N10 175° | 4.2 |
| 4 | O1-C2-O3-C4 2°; C2-O3-C4-S5 78°; O3-C4-S5-H21 -79°; O1-C2-C6-C7 -167°; C7-C8-N9-N10 10° | 6.1 |
| 5 | O1-C2-O3-C4 1°; C2-O3-C4-S5 -177°; O3-C4-S5-H21 -71°; O1-C2-C6-C7 2°; C7-C8-N9-N10 177° | 9.7 |

### CC/C=N\OC(=O)CC(N)=O

| conformer | shape | energy above the lowest (kJ/mol) |
| --- | --- | --- |
| 1 | C1-C2-C3-N4 85°; C3-N4-O5-C6 171°; N4-O5-C6-O7 -5°; O5-C6-C8-C9 138°; C6-C8-C9-N10 35°; hydrogen bond N10-H···O7 2.02 Å | 0.0 |
| 2 | C1-C2-C3-N4 83°; C3-N4-O5-C6 178°; N4-O5-C6-O7 0°; O5-C6-C8-C9 -144°; C6-C8-C9-N10 -33°; hydrogen bond N10-H···O7 2.01 Å | 0.1 |
| 3 | C1-C2-C3-N4 -91°; C3-N4-O5-C6 -174°; N4-O5-C6-O7 0°; O5-C6-C8-C9 148°; C6-C8-C9-N10 33°; hydrogen bond N10-H···O7 2.00 Å | 0.4 |
| 4 | C1-C2-C3-N4 -83°; C3-N4-O5-C6 -178°; N4-O5-C6-O7 -178°; O5-C6-C8-C9 177°; C6-C8-C9-N10 11°; hydrogen bond N10-H···O7 1.94 Å | 0.7 |
| 5 | C1-C2-C3-N4 117°; C3-N4-O5-C6 179°; N4-O5-C6-O7 -2°; O5-C6-C8-C9 143°; C6-C8-C9-N10 32°; hydrogen bond N10-H···O7 2.00 Å | 0.9 |

### CCOc1nnccc1CO

| conformer | shape | energy above the lowest (kJ/mol) |
| --- | --- | --- |
| 1 | C1-C2-O3-C4 178°; C2-O3-C4-N5 2°; C8-C9-C10-O11 121°; C9-C10-O11-H21 61° | 0.0 |
| 2 | C1-C2-O3-C4 80°; C2-O3-C4-N5 3°; C8-C9-C10-O11 121°; C9-C10-O11-H21 61° | 1.7 |
| 3 | C1-C2-O3-C4 -180°; C2-O3-C4-N5 0°; C8-C9-C10-O11 0°; C9-C10-O11-H21 -180° | 1.7 |
| 4 | C1-C2-O3-C4 -180°; C2-O3-C4-N5 0°; C8-C9-C10-O11 6°; C9-C10-O11-H21 76° | 2.9 |
| 5 | C1-C2-O3-C4 80°; C2-O3-C4-N5 1°; C8-C9-C10-O11 0°; C9-C10-O11-H21 -179° | 3.3 |

### N#CCC(=O)Cc1cccs1

| conformer | shape | energy above the lowest (kJ/mol) |
| --- | --- | --- |
| 1 | C2-C3-C4-O5 -139°; C3-C4-C6-C7 53°; C4-C6-C7-C8 -106° | 0.0 |
| 2 | C2-C3-C4-O5 134°; C3-C4-C6-C7 -61°; C4-C6-C7-C8 -70° | 3.5 |
| 3 | C2-C3-C4-O5 -10°; C3-C4-C6-C7 -69°; C4-C6-C7-C8 -59° | 9.1 |